Computed bond lengths and angles (gas phase, atoms numbered as in the SMILES, hydrogens last):

[SiH3][C@@H]1CCC=C1[C@H]1CO1:

bond     length (Å)
Si1-C2   1.882
C2-C3    1.549
C3-C4    1.540
C4-C5    1.505
C5=C6    1.336
C6-C7    1.475
C7-C8    1.468
C8-O9    1.427
C6-C2    1.511
O9-C7    1.425
Si1-H10  1.478
Si1-H11  1.478
Si1-H12  1.478
C2-H13   1.094
C3-H14   1.090
C3-H15   1.090
C4-H16   1.094
C4-H17   1.089
C5-H18   1.080
C7-H19   1.086
C8-H20   1.082
C8-H21   1.083

angle      value (degrees)
Si1-C2-C3  112.0
Si1-C2-C6  110.9
C3-C2-C6   102.1
C2-C3-C4   105.0
C3-C4-C5   102.9
C4-C5-C6   111.4
C5-C6-C7   126.3
C5-C6-C2   111.9
C7-C6-C2   121.7
C6-C7-C8   121.3
C6-C7-O9   116.9
C8-C7-O9   59.1
C7-C8-O9   58.9
C8-O9-C7   62.0

[SiH3][C@@H]1CCC=C1c1ccco1:

bond     length (Å)
Si1-C2   1.884
C2-C3    1.548
C3-C4    1.538
C4-C5    1.503
C5=C6    1.343
C6-C7    1.443
C7:C8    1.364
C8:C9    1.430
C9:C10   1.355
C10:O11  1.359
C6-C2    1.512
O11:C7   1.365
Si1-H12  1.479
Si1-H13  1.478
Si1-H14  1.476
C2-H15   1.093
C3-H16   1.090
C3-H17   1.091
C4-H18   1.090
C4-H19   1.094
C5-H20   1.080
C8-H21   1.075
C9-H22   1.075
C10-H23  1.074

angle      value (degrees)
Si1-C2-C3  111.3
Si1-C2-C6  111.8
C3-C2-C6   102.0
C2-C3-C4   104.8
C3-C4-C5   102.7
C4-C5-C6   111.4
C5-C6-C7   126.7
C5-C6-C2   111.5
C7-C6-C2   121.8
C6-C7-C8   132.4
C6-C7-O11  117.9
C8-C7-O11  109.8
C7-C8-C9   106.5
C8-C9-C10  105.9

C#CCn1ccnn1:

bond    length (Å)
C1#C2   1.203
C2-C3   1.459
C3-N4   1.452
N4:C5   1.349
C5:C6   1.371
C6:N7   1.360
N7:N8   1.302
N8:N4   1.343
C1-H9   1.062
C3-H10  1.090
C3-H11  1.087
C5-H12  1.074
C6-H13  1.074

angle     value (degrees)
C1-C2-C3  178.9
C2-C3-N4  112.0
C3-N4-C5  129.7
C3-N4-N8  119.1
C5-N4-N8  111.1
N4-C5-C6  103.9
C5-C6-N7  108.7
C6-N7-N8  108.8
N7-N8-N4  107.5